Calculated conformers (gas phase, atoms numbered as in the SMILES, hydrogens last, from a machine-learned potential, ±0.4 kJ/mol)

**C1CO[C@H]2C[C@H]3CC[C@H]3CC[C@@H]2C1**

| conformer | shape | relative energy (kJ/mol) |
| --- | --- | --- |
| 1 | differs in other angles | 0.0 |
| 2 | differs in other angles | 0.1 |
| 3 | C5 on C4 equatorial; C11 on C12 equatorial | 3.4 |
| 4 | differs in other angles | 10.8 |

**C1CO[C@H]2C[C@H]3CC[C@@H]3CC[C@@H]2C1**

| conformer | shape | relative energy (kJ/mol) |
| --- | --- | --- |
| 1 | C5 on C4 equatorial; C11 on C12 equatorial | 0.0 |
| 2 | differs in other angles | 22.2 |
| 3 | differs in other angles | 23.1 |

**C1CO[C@H]2C[C@H]3CCC[C@]32C1**

| conformer | shape | relative energy (kJ/mol) |
| --- | --- | --- |
| 1 | C5 on C4 equatorial; C9 on C10 axial; C6 on C10 equatorial | 0.0 |
| 2 | C5 on C4 equatorial; C9 on C10 axial; C6 on C10 equatorial | 4.2 |
| 3 | differs in other angles | 19.1 |

**C1CO[C@H]2C[C@H]3CCC[C@@]32C1**

| conformer | shape | relative energy (kJ/mol) |
| --- | --- | --- |
| 1 | C5 on C4 axial; C9 on C10 axial; C6 on C10 axial | 0.0 |
| 2 | differs in other angles | 10.1 |
| 3 | differs in other angles | 21.2 |

**C1CO[C@H]2C[C@@H]3CCC[C@@]32C1**

| conformer | shape | relative energy (kJ/mol) |
| --- | --- | --- |
| 1 | differs in other angles | 0.0 |
| 2 | differs in other angles | 4.8 |
| 3 | differs in other angles | 6.0 |
| 4 | differs in other angles | 13.2 |

**C1CO[C@H]2C[C@H]3CCOC[C@H]3CCC[C@@H]2C1**

| conformer | shape | relative energy (kJ/mol) |
| --- | --- | --- |
| 1 | C5 on C4 equatorial; C14 on C15 equatorial; C5 on C6 axial; C12 on C11 equatorial | 0.0 |
| 2 | differs in other angles | 5.8 |
| 3 | differs in other angles | 10.1 |
| 4 | differs in other angles | 21.3 |
| 5 | differs in other angles | 32.3 |